Tautomers, calculated (gas phase, 298.15 K, ±0.013 to 0.03 eV):

tautomer A                         tautomer B                         ΔH (A to B) (eV)  ΔG (A to B) (eV)  B at equilibrium (%)
O=[N+]([O-])COc1cccc(Cc2ccccc2)c1  [O-][N+](O)=COc1cccc(Cc2ccccc2)c1  0.647             0.634             <1
c1cnnc(NCCOc2cnns2)c1              c1cn[nH]c(=NCCOc2cnns2)c1          0.346             0.350             <1
NCCCN=O                            NCCC=NO                            -0.690            -0.678            >99
c1ccc(Cc2ccncn2)cc1                C1=CC(=Cc2ccccc2)N=CN1             0.653             0.642             <1
c1ccc(Cc2ccncn2)cc1                C1=CC(=Cc2ccccc2)NC=N1             0.585             0.591             <1
CC(=O)OCN(C)C(=O)CN(C)C            C=C(O)OCN(C)C(O)=CN(C)C            1.896             1.941             <1
CC(=O)OCN(C)C(=O)CN(C)C            CC(=O)OCN(C)C(O)=CN(C)C            0.788             0.806             <1
CC(=O)OCN(C)C(=O)CN(C)C            C=C(O)OCN(C)C(=O)CN(C)C            1.000             1.066             <1
N#CCC1CCC(Cl)C1=O                  N#CCC1CCC(Cl)=C1O                  0.277             0.270             <1
N#CCC1CCC(Cl)C1=O                  N#CCC1=C(O)C(Cl)CC1                0.270             0.257             <1
CC(C)CC=CC(=O)C[N+](=O)[O-]        CC(C)CC=CC(=O)C=[N+]([O-])O        0.095             0.137             <1
CC(C)CC=CC(=O)C[N+](=O)[O-]        CC(C)CC=CC(O)=C=[N+]([O-])O        1.985             1.972             <1
CC(C)CC=CC(=O)C[N+](=O)[O-]        CC(C)C=CC=C(O)C[N+](=O)[O-]        0.187             0.195             <1
CC(C)CC=CC(=O)C[N+](=O)[O-]        CC(C)C=CCC(O)=C[N+](=O)[O-]        0.042             0.073             5
CCc1c[nH]c(C(C)C)n1                CCc1cnc(C(C)C)[nH]1                0.045             0.044             15
CCc1c[nH]c(C(C)C)n1                CCC1=CNC(=C(C)C)N1                 1.197             1.136             <1